Conformers of C#CCC[C@@H](N=O)P(C)C, computed (gas phase, atoms numbered as in the SMILES, hydrogens last, ±0.4 kJ/mol):

conformer,shape,energy above the lowest (kJ/mol)
1,C2-C3-C4-C5 60°; C3-C4-C5-N6 66°; C4-C5-N6-O7 21°; C4-C5-P8-C9 -178°,0.0
2,C2-C3-C4-C5 -61°; C3-C4-C5-N6 166°; C4-C5-N6-O7 18°; C4-C5-P8-C9 175°,0.5
3,C2-C3-C4-C5 178°; C3-C4-C5-N6 66°; C4-C5-N6-O7 22°; C4-C5-P8-C9 -177°,3.2
4,C2-C3-C4-C5 -180°; C3-C4-C5-N6 164°; C4-C5-N6-O7 20°; C4-C5-P8-C9 179°,4.2
5,C2-C3-C4-C5 61°; C3-C4-C5-N6 71°; C4-C5-N6-O7 14°; C4-C5-P8-C9 74°,7.3